# Acidities (computed, isolated molecules, 298.15 K, from a machine-learned potential, ±0.5 kcal/mol)

## NCC(CO)C(=O)NCC=O

ion formed	atom	deprotonation enthalpy (kcal/mol)
NCC(CO)C(=O)N[CH-]C=O	C	344.8
NCC(CO)C(=O)[N-]CC=O	N	349.9
NC[C-](CO)C(=O)NCC=O	C	364.4

## CC(=O)Oc1cc(C(C)(C)C)on1

ion formed	atom	deprotonation enthalpy (kcal/mol)
[CH2-]C(=O)Oc1cc(C(C)(C)C)on1	C	357.1

## CC(=O)Cc1cc(C2CC2)no1

ion formed	atom	deprotonation enthalpy (kcal/mol)
CC(=O)[CH-]c1cc(C2CC2)no1	C	340.9
[CH2-]C(=O)Cc1cc(C2CC2)no1	C	357.5